# Vibrations, computed (gas phase, harmonic)

## C=CC[C@H](N=O)c1ccc(C)cc1, C11H13NO

Harmonic vibrations (cm^-1): 22, 30, 46, 58, 80, 104, 164, 180, 259, 318, 349, 368, 383, 413, 467, 481, 537, 573, 649, 675, 733, 761, 822, 834, 854, 923, 932, 941, 965, 986, 992, 1010, 1023, 1040, 1062, 1065, 1126, 1146, 1204, 1221, 1236, 1246, 1272, 1319, 1321, 1338, 1347, 1376, 1418, 1446, 1459, 1490, 1497, 1502, 1554, 1590, 1624, 1665, 1694, 3038, 3040, 3065, 3091, 3107, 3129, 3144, 3161, 3171, 3173, 3188, 3194, 3238
Zero-point energy: 134.3 kcal/mol
Entropy at 298.15 K (vibrations below 60 cm^-1 counted as 60): 485.4 J/(mol K)
Rotational constants (GHz): 1.187, 0.485, 0.401

## CC(C)(C)[C@H](OC(F)(F)F)C(C)(C)c1nncs1, C11H17F3N2OS

Harmonic vibrations (cm^-1): 18, 43, 53, 55, 90, 95, 166, 192, 207, 214, 240, 251, 267, 272, 294, 300, 321, 325, 333, 344, 357, 389, 396, 417, 451, 475, 499, 540, 585, 615, 626, 642, 666, 676, 722, 777, 792, 824, 849, 885, 913, 933, 951, 958, 964, 967, 1014, 1030, 1047, 1053, 1058, 1069, 1099, 1161, 1196, 1233, 1244, 1251, 1262, 1270, 1282, 1290, 1296, 1379, 1395, 1400, 1406, 1408, 1427, 1439, 1446, 1486, 1487, 1496, 1498, 1500, 1504, 1513, 1515, 1523, 1528, 1534, 3036, 3039, 3041, 3047, 3050, 3105, 3110, 3113, 3114, 3122, 3126, 3128, 3139, 3147, 3150, 3151, 3245
Zero-point energy: 175.2 kcal/mol
Entropy at 298.15 K (vibrations below 60 cm^-1 counted as 60): 572.4 J/(mol K)
Rotational constants (GHz): 0.642, 0.265, 0.240

## NS(=O)(=O)c1ncccc1Oc1nccc2ccccc12, C14H11N3O3S

Harmonic vibrations (cm^-1): 12, 21, 40, 65, 104, 115, 163, 172, 188, 204, 244, 266, 287, 316, 360, 417, 425, 437, 442, 469, 480, 508, 521, 538, 562, 585, 589, 602, 656, 672, 684, 738, 748, 761, 781, 801, 806, 830, 835, 851, 888, 895, 917, 955, 973, 985, 998, 1008, 1039, 1070, 1082, 1103, 1107, 1124, 1148, 1163, 1180, 1205, 1224, 1248, 1270, 1292, 1300, 1304, 1369, 1405, 1417, 1432, 1452, 1459, 1488, 1494, 1540, 1604, 1616, 1622, 1630, 1637, 1680, 3180, 3189, 3189, 3194, 3204, 3206, 3211, 3217, 3231, 3531, 3638
Zero-point energy: 148.1 kcal/mol
Entropy at 298.15 K (vibrations below 60 cm^-1 counted as 60): 549.5 J/(mol K)
Rotational constants (GHz): 0.527, 0.224, 0.177

## COC/C(=N/O)C(C)C, C6H13NO2

Harmonic vibrations (cm^-1): 74, 78, 118, 145, 208, 219, 254, 271, 294, 312, 359, 400, 423, 470, 474, 613, 682, 764, 920, 937, 943, 950, 982, 1044, 1094, 1134, 1149, 1188, 1201, 1224, 1293, 1318, 1345, 1355, 1379, 1397, 1418, 1423, 1479, 1494, 1498, 1501, 1504, 1514, 1518, 1527, 1695, 3008, 3035, 3037, 3039, 3070, 3070, 3108, 3113, 3115, 3122, 3129, 3143, 3846
Zero-point energy: 120.7 kcal/mol
Entropy at 298.15 K (vibrations below 60 cm^-1 counted as 60): 420.1 J/(mol K)
Rotational constants (GHz): 1.798, 1.357, 1.057

## CCC[C@H](CN)C(=O)O, C6H13NO2

Harmonic vibrations (cm^-1): 57, 63, 98, 122, 194, 246, 270, 296, 323, 346, 367, 428, 583, 615, 729, 742, 813, 857, 899, 922, 961, 972, 1039, 1065, 1074, 1083, 1132, 1147, 1212, 1230, 1275, 1293, 1324, 1334, 1355, 1372, 1411, 1419, 1424, 1492, 1495, 1503, 1508, 1518, 1520, 1656, 1824, 2996, 3022, 3032, 3038, 3041, 3060, 3090, 3106, 3114, 3118, 3334, 3508, 3595
Zero-point energy: 122.5 kcal/mol
Entropy at 298.15 K (vibrations below 60 cm^-1 counted as 60): 418.7 J/(mol K)
Rotational constants (GHz): 2.321, 0.964, 0.715